Tautomeric equilibria (calculated, gas phase, 298.15 K, machine-learned potential, ±0.4 kcal/mol)

{"tautomer_a": "C=CC(S)OC(=C)O", "tautomer_b": "C=CC(S)OC(C)=O", "delta_h_a_to_b_kcal_per_mol": -27.3, "delta_g_a_to_b_kcal_per_mol": -27.5, "b_at_equilibrium": ">99"}
{"tautomer_a": "CN(C)C(CCl)C1(Cl)SCCCC1=[N+]([O-])O", "tautomer_b": "CN(C)C(CCl)C1(Cl)SCCCC1[N+](=O)[O-]", "delta_h_a_to_b_kcal_per_mol": -15.9, "delta_g_a_to_b_kcal_per_mol": -15.4, "b_at_equilibrium": ">99"}
{"tautomer_a": "C=Cc1ncc(CC)[nH]1", "tautomer_b": "C=Cc1nc(CC)c[nH]1", "delta_h_a_to_b_kcal_per_mol": -0.7, "delta_g_a_to_b_kcal_per_mol": -0.7, "b_at_equilibrium": 77}
{"tautomer_a": "CC=C1N=CC(CC)=N1", "tautomer_b": "C=Cc1nc(CC)c[nH]1", "delta_h_a_to_b_kcal_per_mol": -8.4, "delta_g_a_to_b_kcal_per_mol": -8.5, "b_at_equilibrium": ">99"}
{"tautomer_a": "N=C(O)c1ccncn1", "tautomer_b": "NC(=O)c1ccncn1", "delta_h_a_to_b_kcal_per_mol": -11.7, "delta_g_a_to_b_kcal_per_mol": -12.3, "b_at_equilibrium": ">99"}
{"tautomer_a": "CC=C1C=CC(C(=O)O)O1", "tautomer_b": "CCc1ccc(C(=O)O)o1", "delta_h_a_to_b_kcal_per_mol": -15.9, "delta_g_a_to_b_kcal_per_mol": -15.9, "b_at_equilibrium": ">99"}
{"tautomer_a": "COCC(=O)OC=C(O)OC", "tautomer_b": "COCC(=O)OCC(=O)OC", "delta_h_a_to_b_kcal_per_mol": -27.0, "delta_g_a_to_b_kcal_per_mol": -26.8, "b_at_equilibrium": ">99"}
{"tautomer_a": "COC=C(O)OCC(=O)OC", "tautomer_b": "COCC(=O)OCC(=O)OC", "delta_h_a_to_b_kcal_per_mol": -26.0, "delta_g_a_to_b_kcal_per_mol": -25.5, "b_at_equilibrium": ">99"}
{"tautomer_a": "COC=C(O)OC=C(O)OC", "tautomer_b": "COCC(=O)OCC(=O)OC", "delta_h_a_to_b_kcal_per_mol": -52.5, "delta_g_a_to_b_kcal_per_mol": -51.7, "b_at_equilibrium": ">99"}
{"tautomer_a": "CC(O)=CC=NCS", "tautomer_b": "CC(=O)CC=NCS", "delta_h_a_to_b_kcal_per_mol": 3.6, "delta_g_a_to_b_kcal_per_mol": 2.4, "b_at_equilibrium": 2}
{"tautomer_a": "C=C(O)C=CNCS", "tautomer_b": "CC(=O)CC=NCS", "delta_h_a_to_b_kcal_per_mol": -9.1, "delta_g_a_to_b_kcal_per_mol": -10.1, "b_at_equilibrium": ">99"}
{"tautomer_a": "C=C(O)CC=NCS", "tautomer_b": "CC(=O)CC=NCS", "delta_h_a_to_b_kcal_per_mol": -10.1, "delta_g_a_to_b_kcal_per_mol": -11.0, "b_at_equilibrium": ">99"}
{"tautomer_a": "CC(C)(C)C1CC(C(F)(F)F)CC=C1O", "tautomer_b": "CC(C)(C)C1CC(C(F)(F)F)CCC1=O", "delta_h_a_to_b_kcal_per_mol": -10.3, "delta_g_a_to_b_kcal_per_mol": -10.4, "b_at_equilibrium": ">99"}
{"tautomer_a": "CC(C)(C)C1=C(O)CCC(C(F)(F)F)C1", "tautomer_b": "CC(C)(C)C1CC(C(F)(F)F)CCC1=O", "delta_h_a_to_b_kcal_per_mol": -11.0, "delta_g_a_to_b_kcal_per_mol": -10.7, "b_at_equilibrium": ">99"}
{"tautomer_a": "CCOC(O)C(=O)O", "tautomer_b": "CCOC(=O)C(O)O", "delta_h_a_to_b_kcal_per_mol": 0.2, "delta_g_a_to_b_kcal_per_mol": 0.1, "b_at_equilibrium": 45}
{"tautomer_a": "CCOC(O)=C(O)O", "tautomer_b": "CCOC(=O)C(O)O", "delta_h_a_to_b_kcal_per_mol": -28.2, "delta_g_a_to_b_kcal_per_mol": -28.2, "b_at_equilibrium": ">99"}
{"tautomer_a": "CCC(O)=CC=C(O)F", "tautomer_b": "CCC(=O)CCC(=O)F", "delta_h_a_to_b_kcal_per_mol": -30.6, "delta_g_a_to_b_kcal_per_mol": -31.7, "b_at_equilibrium": ">99"}
{"tautomer_a": "CC=C(O)CCC(=O)F", "tautomer_b": "CCC(=O)CCC(=O)F", "delta_h_a_to_b_kcal_per_mol": -11.3, "delta_g_a_to_b_kcal_per_mol": -11.7, "b_at_equilibrium": ">99"}
{"tautomer_a": "CCC(O)=CCC(=O)F", "tautomer_b": "CCC(=O)CCC(=O)F", "delta_h_a_to_b_kcal_per_mol": -11.9, "delta_g_a_to_b_kcal_per_mol": -12.5, "b_at_equilibrium": ">99"}
{"tautomer_a": "CCC(=O)CC=C(O)F", "tautomer_b": "CCC(=O)CCC(=O)F", "delta_h_a_to_b_kcal_per_mol": -20.9, "delta_g_a_to_b_kcal_per_mol": -21.9, "b_at_equilibrium": ">99"}
{"tautomer_a": "C=C(O)C1CCC(Cl)CC1", "tautomer_b": "CC(=O)C1CCC(Cl)CC1", "delta_h_a_to_b_kcal_per_mol": -11.0, "delta_g_a_to_b_kcal_per_mol": -11.6, "b_at_equilibrium": ">99"}
{"tautomer_a": "CC(O)=C1CCC(Cl)CC1", "tautomer_b": "CC(=O)C1CCC(Cl)CC1", "delta_h_a_to_b_kcal_per_mol": -11.5, "delta_g_a_to_b_kcal_per_mol": -11.5, "b_at_equilibrium": ">99"}
{"tautomer_a": "CC=CC(=O)c1cccc(S(C)(=O)=O)c1", "tautomer_b": "C=CCC(=O)c1cccc(S(C)(=O)=O)c1", "delta_h_a_to_b_kcal_per_mol": 3.9, "delta_g_a_to_b_kcal_per_mol": 4.3, "b_at_equilibrium": "<1"}
{"tautomer_a": "C=CC=C(O)c1cccc(S(C)(=O)=O)c1", "tautomer_b": "C=CCC(=O)c1cccc(S(C)(=O)=O)c1", "delta_h_a_to_b_kcal_per_mol": -5.2, "delta_g_a_to_b_kcal_per_mol": -5.1, "b_at_equilibrium": ">99"}